Bonds broken and formed (calculated, gas phase, 298.15 K, bond dissociation enthalpies in kcal/mol, ±0.6 kcal/mol):

COC(=O)c1cc(C(=O)OC)on1 + hydrogen peroxide, OO -> COC(=O)c1cc(C(=O)O)no1 + methyl hydroperoxide, COO: ΔH -2.4 kcal/mol
  broken: C-O in COC(=O)c1cc(C(=O)OC)on1 101.3, O-O in hydrogen peroxide, OO 50.1
  formed: C-O in COC(=O)c1cc(C(=O)O)no1 109.7, O-O in methyl hydroperoxide, COO 44.1